**Conformers, calculated (gas phase, atoms numbered as in the SMILES, hydrogens last, ±0.1 kcal/mol)**

CN(C)c1cc[nH]c1/C=N/O

{"conformer": "1", "shape": "C1-N2-C4-C5 107°; N7-C8-C9-N10 -5°; C9-N10-O11-H22 -180°", "energy_above_the_lowest_kcal_per_mol": 0.00}
{"conformer": "2", "shape": "C1-N2-C4-C5 45°; N7-C8-C9-N10 2°; C9-N10-O11-H22 -179°", "energy_above_the_lowest_kcal_per_mol": 1.34}
{"conformer": "3", "shape": "C1-N2-C4-C5 115°; N7-C8-C9-N10 1°; C9-N10-O11-H22 -179°", "energy_above_the_lowest_kcal_per_mol": 2.78}

CN(C)c1cc[nH]c1CCCc1cnn[nH]1

{"conformer": "1", "shape": "C1-N2-C4-C5 101°; N7-C8-C9-C10 66°; C8-C9-C10-C11 59°; C9-C10-C11-C12 66°; C10-C11-C12-C13 102°", "energy_above_the_lowest_kcal_per_mol": 0.00}
{"conformer": "2", "shape": "C1-N2-C4-C5 119°; N7-C8-C9-C10 132°; C8-C9-C10-C11 -57°; C9-C10-C11-C12 136°; C10-C11-C12-C13 130°", "energy_above_the_lowest_kcal_per_mol": 4.28}
{"conformer": "3", "shape": "C1-N2-C4-C5 -6°; N7-C8-C9-C10 130°; C8-C9-C10-C11 -57°; C9-C10-C11-C12 134°; C10-C11-C12-C13 133°", "energy_above_the_lowest_kcal_per_mol": 4.29}
{"conformer": "4", "shape": "C1-N2-C4-C5 -115°; N7-C8-C9-C10 -136°; C8-C9-C10-C11 43°; C9-C10-C11-C12 46°; C10-C11-C12-C13 78°", "energy_above_the_lowest_kcal_per_mol": 4.91}

CN(C)c1cc[nH]c1CCO

{"conformer": "1", "shape": "C1-N2-C4-C5 -64°; N7-C8-C9-C10 -141°; C8-C9-C10-O11 -75°; C9-C10-O11-H25 57°", "energy_above_the_lowest_kcal_per_mol": 0.00}
{"conformer": "2", "shape": "C1-N2-C4-C5 98°; N7-C8-C9-C10 47°; C8-C9-C10-O11 -66°; C9-C10-O11-H25 -179°; hydrogen bond N7-H···O11 2.19 Å", "energy_above_the_lowest_kcal_per_mol": 1.67}
{"conformer": "3", "shape": "C1-N2-C4-C5 100°; N7-C8-C9-C10 38°; C8-C9-C10-O11 -65°; C9-C10-O11-H25 -69°; hydrogen bond N7-H···O11 2.18 Å", "energy_above_the_lowest_kcal_per_mol": 1.90}
{"conformer": "4", "shape": "C1-N2-C4-C5 107°; N7-C8-C9-C10 117°; C8-C9-C10-O11 -58°; C9-C10-O11-H25 63°", "energy_above_the_lowest_kcal_per_mol": 2.84}
{"conformer": "5", "shape": "C1-N2-C4-C5 69°; N7-C8-C9-C10 79°; C8-C9-C10-O11 -178°; C9-C10-O11-H25 -64°", "energy_above_the_lowest_kcal_per_mol": 4.22}

CN(C)c1ccc(C#CC(=O)O)cn1

{"conformer": "1", "shape": "C1-N2-C4-C5 -12°; C9-C10-O12-H23 -180°", "energy_above_the_lowest_kcal_per_mol": 0.00}
{"conformer": "2", "shape": "C1-N2-C4-C5 -10°; C9-C10-O12-H23 0°", "energy_above_the_lowest_kcal_per_mol": 2.78}

CN(C)c1ccc(C(=O)Oc2cnccc2C#N)nn1

{"conformer": "1", "shape": "C1-N2-C4-C5 -172°; C6-C7-C8-O9 -7°; C7-C8-O10-C11 -177°; C8-O10-C11-C12 -114°", "energy_above_the_lowest_kcal_per_mol": 0.00}
{"conformer": "2", "shape": "C1-N2-C4-C5 -10°; C6-C7-C8-O9 3°; C7-C8-O10-C11 177°; C8-O10-C11-C12 114°", "energy_above_the_lowest_kcal_per_mol": 0.00}
{"conformer": "3", "shape": "C1-N2-C4-C5 -10°; C6-C7-C8-O9 3°; C7-C8-O10-C11 -179°; C8-O10-C11-C12 70°", "energy_above_the_lowest_kcal_per_mol": 0.74}
{"conformer": "4", "shape": "C1-N2-C4-C5 -171°; C6-C7-C8-O9 165°; C7-C8-O10-C11 175°; C8-O10-C11-C12 97°", "energy_above_the_lowest_kcal_per_mol": 1.92}

CN(C)c1ccc(C(F)(F)F)c2c(/C=N\O)cccc12

{"conformer": "1", "shape": "C1-N2-C4-C5 18°; C6-C7-C8-F9 -8°; C12-C13-C14-N15 -131°; C14-N15-O16-H30 175°", "energy_above_the_lowest_kcal_per_mol": 0.00}
{"conformer": "2", "shape": "C1-N2-C4-C5 -18°; C6-C7-C8-F9 128°; C12-C13-C14-N15 -90°; C14-N15-O16-H30 177°", "energy_above_the_lowest_kcal_per_mol": 0.62}